# Reaction enthalpies from bond strengths, calculated (isolated molecules, 298.15 K, bond dissociation enthalpies in kcal/mol, ±0.5 kcal/mol)

OCc1cnc(S)cn1 + hydrogen chloride (Cl) → OCc1ncc(S)nc1Cl + hydrogen ([H][H]): ΔH 13.6 kcal/mol
  broken: C-H in OCc1cnc(S)cn1 107.6, Cl-H in hydrogen chloride (Cl) 103.0
  formed: C-Cl in OCc1ncc(S)nc1Cl 92.9, H-H in hydrogen ([H][H]) 104.1

Oc1cnc(Br)cn1 + methane (C) → COc1cnc(Br)cn1 + hydrogen ([H][H]): ΔH 23.3 kcal/mol
  broken: O-H in Oc1cnc(Br)cn1 94.7, C-H in methane (C) 104.7
  formed: O-C in COc1cnc(Br)cn1 72.0, H-H in hydrogen ([H][H]) 104.1

Oc1cnccn1 + ammonia (N) → Nc1nccnc1O + hydrogen ([H][H]): ΔH 4.2 kcal/mol
  broken: C-H in Oc1cnccn1 107.9, N-H in ammonia (N) 107.2
  formed: C-N in Nc1nccnc1O 106.8, H-H in hydrogen ([H][H]) 104.1